Computed geometry (gas phase, Å, at the energy minimum):

**N#Cc1ccc(CC[C@H](Cl)C(=O)O)cc1, C11H10ClNO2**

Rotational constants (GHz): 0.979, 0.257, 0.254

25
N#Cc1ccc(CC[C@H](Cl)C(=O)O)cc1
H 0.0850 0.9885 -4.0866
N -2.2190 -4.7213 1.7711
C 1.6050 0.8364 -1.2852
H -1.8841 0.3098 -0.7523
C -1.4554 -0.2728 0.0527
H 1.2956 -0.1958 -1.1415
H 2.1899 1.2143 0.7142
C -0.3668 -1.7671 2.1286
C -1.9174 -1.5618 0.2846
C 0.0778 1.6648 0.5629
H 1.8244 2.6662 -0.2159
H -2.6955 -1.9877 -0.3315
H 0.8590 -0.0600 2.5114
C -1.8407 -3.6450 1.5718
O 0.4557 2.5840 -2.4865
C -1.3707 -2.3127 1.3246
Cl 3.3090 0.7683 -1.8304
H -0.5861 2.1835 -0.1280
C 1.5000 1.6472 -0.0105
C 0.0832 -0.4795 1.8841
C 0.8117 1.4379 -2.4278
H 0.0489 -2.3532 2.9352
H 0.0951 2.2450 1.4864
O 0.5475 0.5261 -3.3757
C -0.4522 0.2850 0.8443

**C1C[C@H]2[C@H]3CCOC[C@H]3S[C@H]2CN1, C10H17NOS**

Rotational constants (GHz): 1.413, 0.528, 0.458

30
C1C[C@H]2[C@H]3CCOC[C@H]3S[C@H]2CN1
H 2.6630 -2.6805 0.2539
H -1.2304 -1.0589 -1.5189
C -1.7026 -0.0816 -1.6267
C 1.7071 1.0235 -0.1643
C -1.7427 -0.1632 1.0519
N -3.0366 -0.1049 -1.0225
H 0.5242 -1.8898 1.2667
C 1.0167 -1.2965 0.4944
C -3.0592 0.2383 0.4063
H -1.5571 -1.2149 0.8298
O 3.1774 -0.9002 -0.5279
H -0.6780 1.6879 1.0190
S 0.8431 1.0390 -1.7658
H -3.8907 -0.2839 0.8801
C -0.8066 0.9808 -0.9982
H 1.1031 0.3970 1.7972
H 0.5910 -1.5764 -0.4693
C 0.8120 0.1951 0.7599
H -3.2130 1.3129 0.5710
H 3.6394 0.7005 0.6777
H -1.8132 -0.0706 2.1361
H 1.7663 2.0505 0.2041
H -1.8131 0.0931 -2.6962
C -0.6102 0.7171 0.5188
C 3.1255 0.4821 -0.2691
C 2.4978 -1.6290 0.4768
H -3.6469 0.5179 -1.5304
H -1.2853 1.9512 -1.1374
H 3.6718 0.9722 -1.0730
H 2.9471 -1.4087 1.4559

**C1C[C@H]2[C@H]3CCOC[C@H]3S[C@@H]2CN1, C10H17NOS**

Rotational constants (GHz): 1.402, 0.514, 0.409

30
C1C[C@H]2[C@H]3CCOC[C@H]3S[C@@H]2CN1
H -2.7825 -2.6360 -1.1937
H -1.8951 -2.5428 2.3615
H -0.6696 3.1976 -1.3896
C -1.0264 -1.3610 -1.0651
H 0.2734 -1.0468 2.1338
C -0.4158 1.1887 -0.6205
H -1.2463 -0.4368 1.5072
H 0.6001 2.2441 -2.1815
H -0.9046 1.4385 0.3221
C 0.1268 2.4749 -1.2158
H -2.8343 -1.4626 0.1250
C 2.2059 2.1587 -0.0029
H -0.6348 -1.9198 -1.9135
O -1.6559 -3.1492 0.4027
N 1.0589 3.0307 -0.2380
C 0.0977 -1.1298 -0.0261
C -2.1812 -2.1385 -0.4363
H 2.5904 0.1637 0.7212
H 2.8808 2.6596 0.6899
C -1.1135 -2.5963 1.5969
H 0.8382 -1.9262 -0.1345
H -0.3565 -3.3052 1.9300
H 1.2248 0.0814 -1.3479
H 1.3725 3.9420 -0.5403
S -1.5679 0.2806 -1.6861
C -0.4924 -1.2148 1.3762
C 0.7266 0.2130 -0.3787
H 2.7653 1.9550 -0.9293
H 1.2794 1.0082 1.5540
C 1.7359 0.8288 0.5791